**Bonds broken and formed, calculated (isolated molecules, 298.15 K, bond dissociation enthalpies in kcal/mol, ±0.5 kcal/mol)**

COC1CCCC1C=O + hydrogen, [H][H] → formylcyclopentane, O=CC1CCCC1 + methanol, CO
Broken: C-O in COC1CCCC1C=O 84.1, H-H in hydrogen, [H][H] 104.1
Formed: C-H in formylcyclopentane, O=CC1CCCC1 96.8, O-H in methanol, CO 104.7
ΔH = 188.2 - 201.5 = -13.3 kcal/mol